Computed positions (Å), molecules relaxed and distorted. Atoms in the order of the SMILES, hydrogens last

# C1CCOOCC1

89.5 kJ/mol higher:
| atom | x (Å) | y (Å) | z (Å) |
| --- | --- | --- | --- |
| C1 | 0.078 | 0.731 | -0.853 |
| C2 | 0.872 | 1.162 | 0.302 |
| C3 | 0.301 | 0.573 | 1.605 |
| O4 | 0.043 | -0.769 | 1.572 |
| O5 | -1.174 | -0.783 | 0.856 |
| C6 | -1.031 | -1.478 | -0.435 |
| C7 | 0.038 | -0.687 | -1.192 |
| H8 | -0.960 | 1.233 | -0.786 |
| H9 | 0.514 | 1.280 | -1.707 |
| H10 | 1.065 | 2.177 | 0.462 |
| H11 | 1.921 | 0.681 | 0.259 |
| H12 | -0.525 | 1.183 | 2.038 |
| H13 | 1.029 | 0.666 | 2.426 |
| H14 | -2.039 | -1.294 | -0.846 |
| H15 | -0.752 | -2.477 | -0.353 |
| H16 | 1.002 | -1.094 | -1.109 |
| H17 | -0.172 | -0.857 | -2.237 |

Relaxed:
| atom | x (Å) | y (Å) | z (Å) |
| --- | --- | --- | --- |
| C1 | 0.080 | 0.814 | -0.892 |
| C2 | 0.909 | 1.096 | 0.360 |
| C3 | 0.322 | 0.551 | 1.648 |
| O4 | -0.016 | -0.829 | 1.572 |
| O5 | -1.283 | -0.864 | 0.864 |
| C6 | -1.043 | -1.424 | -0.415 |
| C7 | 0.014 | -0.677 | -1.218 |
| H8 | -0.928 | 1.220 | -0.781 |
| H9 | 0.542 | 1.338 | -1.730 |
| H10 | 1.044 | 2.174 | 0.485 |
| H11 | 1.904 | 0.667 | 0.216 |
| H12 | -0.569 | 1.104 | 1.949 |
| H13 | 1.052 | 0.602 | 2.457 |
| H14 | -2.024 | -1.339 | -0.886 |
| H15 | -0.793 | -2.482 | -0.319 |
| H16 | 0.994 | -1.122 | -1.038 |
| H17 | -0.208 | -0.827 | -2.276 |

# CO[C@@H]1C=C[C@H](c2ccc(N)cc2)C=C1

Relaxed:
| atom | x (Å) | y (Å) | z (Å) |
| --- | --- | --- | --- |
| C1 | -1.191 | -3.143 | 0.832 |
| O2 | -2.372 | -3.106 | 0.057 |
| C3 | -2.548 | -1.888 | -0.670 |
| C4 | -1.462 | -1.687 | -1.683 |
| C5 | -0.769 | -0.555 | -1.811 |
| C6 | -0.976 | 0.658 | -0.950 |
| C7 | 0.333 | 1.123 | -0.339 |
| C8 | 1.055 | 0.284 | 0.511 |
| C9 | 2.246 | 0.697 | 1.085 |
| C10 | 2.756 | 1.971 | 0.821 |
| N11 | 3.924 | 2.413 | 1.451 |
| C12 | 2.041 | 2.815 | -0.027 |
| C13 | 0.846 | 2.390 | -0.596 |
| C14 | -2.006 | 0.420 | 0.118 |
| C15 | -2.698 | -0.713 | 0.247 |
| H16 | -0.298 | -3.041 | 0.211 |
| H17 | -1.181 | -2.356 | 1.591 |
| H18 | -1.176 | -4.112 | 1.322 |
| H19 | -3.495 | -2.055 | -1.191 |
| H20 | -1.257 | -2.529 | -2.333 |
| H21 | 0.001 | -0.477 | -2.569 |
| H22 | -1.330 | 1.475 | -1.590 |
| H23 | 0.675 | -0.707 | 0.725 |
| H24 | 2.788 | 0.032 | 1.747 |
| H25 | 4.553 | 1.672 | 1.714 |
| H26 | 4.410 | 3.140 | 0.951 |
| H27 | 2.418 | 3.808 | -0.236 |
| H28 | 0.305 | 3.060 | -1.252 |
| H29 | -2.168 | 1.233 | 0.815 |
| H30 | -3.419 | -0.823 | 1.048 |

55.3 kJ/mol higher:
| atom | x (Å) | y (Å) | z (Å) |
| --- | --- | --- | --- |
| C1 | -1.181 | -3.147 | 0.839 |
| O2 | -2.380 | -3.112 | 0.043 |
| C3 | -2.547 | -1.884 | -0.678 |
| C4 | -1.460 | -1.679 | -1.673 |
| C5 | -0.755 | -0.600 | -1.818 |
| C6 | -1.007 | 0.650 | -0.949 |
| C7 | 0.347 | 1.113 | -0.321 |
| C8 | 1.078 | 0.262 | 0.487 |
| C9 | 2.225 | 0.697 | 1.103 |
| C10 | 2.786 | 1.962 | 0.804 |
| N11 | 3.945 | 2.400 | 1.452 |
| C12 | 2.046 | 2.825 | -0.005 |
| C13 | 0.854 | 2.426 | -0.634 |
| C14 | -1.999 | 0.383 | 0.108 |
| C15 | -2.685 | -0.683 | 0.253 |
| H16 | -0.286 | -3.050 | 0.187 |
| H17 | -1.184 | -2.398 | 1.578 |
| H18 | -1.180 | -4.110 | 1.367 |
| H19 | -3.478 | -2.066 | -1.158 |
| H20 | -1.251 | -2.518 | -2.341 |
| H21 | 0.018 | -0.486 | -2.525 |
| H22 | -1.342 | 1.466 | -1.587 |
| H23 | 0.697 | -0.691 | 0.696 |
| H24 | 2.818 | 0.012 | 1.717 |
| H25 | 4.569 | 1.687 | 1.715 |
| H26 | 4.424 | 3.126 | 0.937 |
| H27 | 2.419 | 3.788 | -0.245 |
| H28 | 0.304 | 3.094 | -1.272 |
| H29 | -2.174 | 1.238 | 0.795 |
| H30 | -3.413 | -0.862 | 1.076 |